Conformers, computed (gas phase, atoms numbered as in the SMILES, hydrogens last, ±0.4 kJ/mol)

CCOC#Cc1csc(S(N)(=O)=O)n1:

conformer: shape | ΔE (kJ/mol)
1: C1-C2-O3-C4 68°; S8-C9-S10-N11 -137°; C9-S10-N11-H21 -64° | 0.0
2: C1-C2-O3-C4 67°; S8-C9-S10-N11 -142°; C9-S10-N11-H21 67° | 0.8
3: C1-C2-O3-C4 178°; S8-C9-S10-N11 -140°; C9-S10-N11-H21 67° | 1.5
4: C1-C2-O3-C4 -68°; S8-C9-S10-N11 137°; C9-S10-N11-H21 -67° | 1.6
5: C1-C2-O3-C4 179°; S8-C9-S10-N11 177°; C9-S10-N11-H21 64° | 3.1

CCOC#Cc1ncnc2c(S(N)(=O)=O)cncc12:

1: C1-C2-O3-C4 68°; C10-C11-S12-N13 57°; C11-S12-N13-H26 143° | 0.0
2: C1-C2-O3-C4 65°; C10-C11-S12-N13 56°; C11-S12-N13-H26 143° | 0.0
3: C1-C2-O3-C4 178°; C10-C11-S12-N13 -56°; C11-S12-N13-H26 -143° | 0.8
4: C1-C2-O3-C4 68°; C10-C11-S12-N13 56°; C11-S12-N13-H26 -87° | 2.1

CCOC#Cc1nnnn1[C@@H](C(=O)CO)[C@@H](F)NO:

1: C1-C2-O3-C4 176°; N9-N10-C11-C12 129°; N10-C11-C12-O13 143°; C11-C12-C14-O15 178°; C12-C14-O15-H28 15°; hydrogen bond O15-H···O13 2.06 Å; hydrogen bond N18-H···O13 2.28 Å | 0.0
2: C1-C2-O3-C4 -180°; N9-N10-C11-C12 121°; N10-C11-C12-O13 145°; C11-C12-C14-O15 -176°; C12-C14-O15-H28 1°; hydrogen bond O15-H···O13 2.04 Å; hydrogen bond N18-H···O13 2.28 Å | 1.2
3: C1-C2-O3-C4 67°; N9-N10-C11-C12 -100°; N10-C11-C12-O13 3°; C11-C12-C14-O15 180°; C12-C14-O15-H28 -5°; hydrogen bond O15-H···O13 2.04 Å; hydrogen bond N18-H···N9 2.28 Å | 2.1
4: C1-C2-O3-C4 68°; N9-N10-C11-C12 -65°; N10-C11-C12-O13 161°; C11-C12-C14-O15 -171°; C12-C14-O15-H28 -7°; hydrogen bond O15-H···O13 2.06 Å; hydrogen bond N18-H···O13 2.08 Å | 4.6
5: C1-C2-O3-C4 -179°; N9-N10-C11-C12 -84°; N10-C11-C12-O13 59°; C11-C12-C14-O15 -177°; C12-C14-O15-H28 -4°; hydrogen bond O15-H···O13 2.08 Å | 7.9

CCOC#Cc1nnnn1[C@@H](C(=O)CO)[C@H](F)NO:

1: C1-C2-O3-C4 67°; N9-N10-C11-C12 137°; N10-C11-C12-O13 140°; C11-C12-C14-O15 -175°; C12-C14-O15-H28 2°; hydrogen bond O15-H···O13 2.04 Å; hydrogen bond N18-H···O13 2.18 Å | 0.0
2: C1-C2-O3-C4 68°; N9-N10-C11-C12 111°; N10-C11-C12-O13 39°; C11-C12-C14-O15 -176°; C12-C14-O15-H28 -8°; hydrogen bond O15-H···O13 2.08 Å | 4.1
3: C1-C2-O3-C4 69°; N9-N10-C11-C12 -109°; N10-C11-C12-O13 29°; C11-C12-C14-O15 6°; C12-C14-O15-H28 -74° | 4.7
4: C1-C2-O3-C4 65°; N9-N10-C11-C12 -123°; N10-C11-C12-O13 43°; C11-C12-C14-O15 -178°; C12-C14-O15-H28 3°; hydrogen bond O15-H···O13 2.07 Å; hydrogen bond N18-H···N9 2.27 Å | 5.0
5: C1-C2-O3-C4 -177°; N9-N10-C11-C12 -64°; N10-C11-C12-O13 -174°; C11-C12-C14-O15 -56°; C12-C14-O15-H28 114°; hydrogen bond N18-H···N9 2.29 Å | 9.3

CCO/C(=C(/C=N\c1ccccc1)N(O)c1c[nH]nn1)[N+](=O)[O-]:

1: C1-C2-O3-C4 165°; C2-O3-C4-C5 -129°; C4-C5-C6-N7 -149°; C6-N7-C8-C9 -126°; C4-C5-N14-O15 -131° | 0.0
2: C1-C2-O3-C4 -179°; C2-O3-C4-C5 86°; C4-C5-C6-N7 -131°; C6-N7-C8-C9 59°; C4-C5-N14-O15 -152° | 6.9
3: C1-C2-O3-C4 -173°; C2-O3-C4-C5 83°; C4-C5-C6-N7 -144°; C6-N7-C8-C9 54°; C4-C5-N14-O15 -143° | 9.7
4: C1-C2-O3-C4 177°; C2-O3-C4-C5 -62°; C4-C5-C6-N7 129°; C6-N7-C8-C9 126°; C4-C5-N14-O15 -51° | 11.1

CCO/C(=C(\C=N\c1ccccc1)N(O)c1c[nH]nn1)[N+](=O)[O-]:

1: C1-C2-O3-C4 65°; C2-O3-C4-C5 -128°; C4-C5-C6-N7 -177°; C6-N7-C8-C9 -42°; C4-C5-N14-O15 128°; hydrogen bond O15-H···N7 1.99 Å | 0.0
2: C1-C2-O3-C4 -178°; C2-O3-C4-C5 92°; C4-C5-C6-N7 -139°; C6-N7-C8-C9 -138°; C4-C5-N14-O15 27°; hydrogen bond O15-H···O22 1.64 Å | 1.2
3: C1-C2-O3-C4 179°; C2-O3-C4-C5 89°; C4-C5-C6-N7 -176°; C6-N7-C8-C9 -141°; C4-C5-N14-O15 -131°; hydrogen bond O15-H···N7 2.04 Å | 5.8
4: C1-C2-O3-C4 -64°; C2-O3-C4-C5 127°; C4-C5-C6-N7 -179°; C6-N7-C8-C9 42°; C4-C5-N14-O15 127°; hydrogen bond O15-H···N7 2.02 Å | 9.1
5: C1-C2-O3-C4 178°; C2-O3-C4-C5 83°; C4-C5-C6-N7 29°; C6-N7-C8-C9 -43°; C4-C5-N14-O15 25°; hydrogen bond O15-H···O23 1.65 Å | 13.3